Tautomers (calculated, isolated molecules, 298.15 K, ±0.6 kcal/mol)

| tautomer A | tautomer B | ΔH (A to B) (kcal/mol) | ΔG (A to B) (kcal/mol) | B at equilibrium (%) |
| --- | --- | --- | --- | --- |
| CC(C)COC(O)=Cc1ccccc1 | CC(C)COC(=O)Cc1ccccc1 | -22.4 | -22.2 | >99 |